## Computed electron affinities of radicals (gas phase, 298.15 K, ±2 kJ/mol)

| radical | anion | electron affinity (kJ/mol) |
| --- | --- | --- |
| CC(=O)N1CCN([O])CC1 | CC(=O)N1CCN([O-])CC1 | 92.5 |
| [CH2]C(=O)N1CCN(O)CC1 | [CH2-]C(=O)N1CCN(O)CC1 | 171.0 |